Geometry (computed, gas phase, Å, at the energy minimum)

O=CC/C(O)=C\B(O)O, C4H7BO4

16
C4H7BO4
O 0.8127 -3.0887 0.5993
C 0.1156 -2.2804 1.1743
C -0.4851 -1.0573 0.5403
C 0.2093 -0.5446 -0.6921
O 0.6428 -1.4866 -1.5606
C 0.3537 0.7571 -0.9979
B -0.0965 1.9826 -0.1791
O 0.1428 3.2621 -0.6117
O -0.7501 1.8705 1.0211
H -0.1480 -2.4426 2.2313
H -1.5095 -1.3499 0.2742
H -0.5834 -0.2700 1.2822
H 0.7692 -2.3144 -1.0714
H 0.8576 0.9273 -1.9454
H 0.6054 3.2957 -1.4484
H -0.9365 2.7392 1.3838

Rotational constants (GHz): 3.515, 0.842, 0.702

Clc1ccccc1-c1ccccc1, C12H9Cl

22
C12H9Cl
Cl -1.6998 2.2879 0.3159
C -0.2385 1.6436 0.9917
C 0.4000 2.3921 1.9742
C 1.5971 1.9437 2.5143
C 2.1531 0.7509 2.0664
C 1.5042 0.0142 1.0860
C 0.2931 0.4368 0.5277
C -0.3451 -0.3930 -0.5200
C -1.6566 -0.8522 -0.3864
C -2.2189 -1.6668 -1.3603
C -1.4818 -2.0284 -2.4833
C -0.1756 -1.5758 -2.6244
C 0.3901 -0.7661 -1.6461
H -0.0417 3.3231 2.2969
H 2.0921 2.5274 3.2768
H 3.0850 0.3939 2.4803
H 1.9253 -0.9209 0.7430
H -2.2318 -0.5761 0.4859
H -3.2331 -2.0212 -1.2417
H -1.9240 -2.6578 -3.2423
H 0.4029 -1.8488 -3.4956
H 1.4040 -0.4063 -1.7590

Rotational constants (GHz): 1.306, 0.519, 0.403